Calculated positions (Å), molecules relaxed and distorted. Atoms in the order of the SMILES, hydrogens last

# S[C@@H]1C=C(c2ccccc2)C1

Relaxed:
atom x y z
S1 2.830 -2.753 1.806
C2 1.321 -2.536 0.834
C3 1.365 -1.590 -0.337
C4 0.380 -0.804 0.142
C5 -0.310 0.391 -0.324
C6 -1.300 0.973 0.469
C7 -1.960 2.122 0.046
C8 -1.635 2.701 -1.174
C9 -0.650 2.125 -1.974
C10 0.006 0.978 -1.554
C11 0.198 -1.616 1.411
H12 3.111 -1.448 1.910
H13 0.988 -3.548 0.603
H14 1.982 -1.581 -1.224
H15 -1.549 0.524 1.422
H16 -2.724 2.565 0.670
H17 -2.143 3.597 -1.503
H18 -0.395 2.573 -2.923
H19 0.770 0.532 -2.176
H20 -0.774 -2.093 1.540
H21 0.484 -1.113 2.333

2.071 eV higher:
atom x y z
S1 2.844 -2.770 1.738
C2 1.306 -2.619 0.884
C3 1.386 -1.538 -0.291
C4 0.365 -0.861 0.122
C5 -0.272 0.406 -0.410
C6 -1.306 1.019 0.489
C7 -2.003 2.132 -0.005
C8 -1.629 2.761 -1.110
C9 -0.629 2.141 -1.939
C10 0.020 1.029 -1.472
C11 0.145 -1.611 1.455
H12 3.082 -1.458 2.009
H13 1.045 -3.500 0.665
H14 1.966 -1.583 -1.190
H15 -1.608 0.574 1.432
H16 -2.701 2.605 0.623
H17 -2.153 3.568 -1.527
H18 -0.347 2.523 -2.914
H19 0.815 0.574 -2.160
H20 -0.782 -2.055 1.534
H21 0.530 -1.084 2.302

# C=C[C@@H](O/C=C\SC)[Si](C)(C)C

6.090 eV higher:
atom x y z
C1 -0.129 2.398 1.470
C2 0.852 1.260 1.188
C3 0.766 -0.022 0.627
O4 -0.472 -0.462 0.883
C5 -0.809 -0.874 2.078
C6 -2.118 -1.432 2.305
S7 -3.313 -1.707 1.154
C8 -3.392 -0.111 0.237
Si9 1.307 -0.188 -1.187
C10 0.005 0.690 -2.116
C11 1.273 -2.026 -1.479
C12 2.933 0.478 -1.456
H13 -1.069 1.946 1.387
H14 0.057 3.247 1.786
H15 2.057 1.861 1.162
H16 1.485 -0.599 1.287
H17 -0.214 -0.684 2.729
H18 -2.243 -1.760 3.334
H19 -3.842 0.713 1.016
H20 -2.590 0.116 -0.135
H21 -4.318 -0.248 -0.456
H22 -0.010 1.689 -1.859
H23 -1.004 0.198 -1.972
H24 0.115 0.719 -3.164
H25 1.557 -2.255 -2.520
H26 2.090 -2.562 -0.845
H27 0.335 -2.463 -1.243
H28 3.256 0.388 -2.402
H29 2.978 1.578 -1.199
H30 3.812 0.014 -0.714

Relaxed:
atom x y z
C1 -0.085 2.224 1.445
C2 0.950 1.425 1.182
C3 0.845 0.013 0.712
O4 -0.493 -0.494 0.803
C5 -0.891 -0.848 2.048
C6 -2.083 -1.402 2.291
S7 -3.305 -1.739 1.077
C8 -3.497 -0.120 0.302
Si9 1.329 -0.205 -1.121
C10 0.071 0.698 -2.154
C11 1.316 -2.031 -1.488
C12 3.036 0.515 -1.356
H13 -1.102 1.870 1.354
H14 0.069 3.244 1.765
H15 1.962 1.803 1.282
H16 1.508 -0.621 1.317
H17 -0.189 -0.643 2.848
H18 -2.317 -1.676 3.309
H19 -3.778 0.622 1.046
H20 -2.584 0.181 -0.203
H21 -4.303 -0.224 -0.422
H22 -0.020 1.738 -1.842
H23 -0.909 0.228 -2.062
H24 0.353 0.684 -3.208
H25 1.548 -2.221 -2.536
H26 2.053 -2.561 -0.883
H27 0.334 -2.454 -1.274
H28 3.377 0.362 -2.380
H29 3.046 1.587 -1.160
H30 3.762 0.043 -0.692

# NC(=S)CCO

Relaxed:
atom x y z
N1 0.103 1.158 -1.836
C2 0.458 0.317 -0.856
S3 1.984 -0.298 -0.752
C4 -0.665 -0.002 0.106
C5 -0.296 -0.941 1.239
O6 0.612 -0.359 2.148
H7 -0.830 1.523 -1.899
H8 0.789 1.434 -2.517
H9 -1.025 0.940 0.528
H10 -1.486 -0.434 -0.474
H11 -1.195 -1.175 1.807
H12 0.102 -1.872 0.829
H13 1.450 -0.291 1.677

0.383 eV higher:
atom x y z
N1 0.104 1.166 -1.795
C2 0.448 0.280 -0.872
S3 2.013 -0.268 -0.827
C4 -0.687 -0.067 0.169
C5 -0.269 -0.923 1.255
O6 0.626 -0.423 2.166
H7 -0.825 1.468 -1.929
H8 0.766 1.432 -2.519
H9 -1.043 0.906 0.544
H10 -1.495 -0.397 -0.463
H11 -1.195 -1.134 1.734
H12 0.129 -1.864 0.840
H13 1.468 -0.308 1.683

# N=C(CB(O)O)OC(F)(F)F

3.564 eV higher:
atom x y z
N1 -1.751 0.014 -0.996
C2 -0.614 -0.099 -0.489
C3 0.570 0.302 -1.098
B4 1.520 1.172 -0.009
O5 1.786 0.922 1.184
O6 2.239 2.147 -0.629
O7 -0.455 -0.972 0.497
C8 -1.416 -1.597 1.175
F9 -0.988 -2.265 2.190
F10 -2.080 -2.434 0.488
F11 -2.167 -0.768 1.738
H12 -1.963 0.795 -1.780
H13 0.327 0.694 -2.082
H14 1.326 -0.515 -1.422
H15 0.853 0.164 1.399
H16 2.677 2.673 -0.092

Relaxed:
atom x y z
N1 -1.855 0.036 -0.920
C2 -0.668 -0.190 -0.575
C3 0.628 0.286 -1.139
B4 1.521 1.151 -0.147
O5 1.632 0.905 1.183
O6 2.228 2.172 -0.694
O7 -0.409 -1.003 0.528
C8 -1.444 -1.596 1.195
F9 -0.889 -2.303 2.170
F10 -2.135 -2.415 0.426
F11 -2.266 -0.717 1.740
H12 -1.872 0.641 -1.734
H13 0.439 0.845 -2.052
H14 1.219 -0.594 -1.410
H15 1.100 0.160 1.470
H16 2.771 2.621 -0.042

# C#C[C@@H]1C=CCC[C@H]1c1ccc(C(F)(F)F)cc1

6.164 eV higher:
atom x y z
C1 1.388 -2.406 2.095
C2 0.597 -2.210 1.256
C3 -0.407 -1.951 0.278
C4 -0.806 -3.247 -0.576
C5 -0.834 -3.119 -1.794
C6 -0.787 -2.182 -2.736
C7 -0.780 -0.710 -1.912
C8 0.038 -0.811 -0.818
C9 0.238 0.532 -0.087
C10 -0.882 1.184 0.430
C11 -0.714 2.287 1.050
C12 0.532 2.929 1.141
C13 0.617 4.129 2.053
F14 0.823 3.912 3.184
F15 -0.515 5.004 1.782
F16 1.719 4.808 1.509
C17 1.592 2.372 0.660
C18 1.468 1.048 0.046
H19 2.112 -2.574 2.943
H20 -1.371 -1.643 0.678
H21 -0.931 -4.230 0.066
H22 -1.185 -4.310 -2.188
H23 -1.663 -2.087 -3.408
H24 -0.001 -2.137 -3.208
H25 -0.607 -0.025 -2.677
H26 -1.855 -0.659 -1.498
H27 1.072 -1.188 -1.121
H28 -1.786 0.607 0.317
H29 -1.576 3.016 1.426
H30 2.607 2.810 0.814
H31 2.274 0.420 -0.281

Relaxed:
atom x y z
C1 1.378 -2.408 2.134
C2 0.543 -2.202 1.289
C3 -0.449 -1.949 0.241
C4 -0.785 -3.226 -0.494
C5 -0.949 -3.290 -1.815
C6 -0.850 -2.100 -2.720
C7 -0.890 -0.795 -1.937
C8 0.048 -0.860 -0.731
C9 0.201 0.469 -0.041
C10 -0.910 1.158 0.451
C11 -0.767 2.383 1.085
C12 0.500 2.940 1.230
C13 0.662 4.240 1.956
F14 0.818 4.057 3.277
F15 -0.401 5.037 1.802
F16 1.734 4.921 1.534
C17 1.617 2.269 0.749
C18 1.461 1.041 0.119
H19 2.105 -2.586 2.886
H20 -1.356 -1.578 0.733
H21 -0.878 -4.119 0.111
H22 -1.165 -4.250 -2.269
H23 -1.660 -2.126 -3.452
H24 0.078 -2.161 -3.298
H25 -0.611 0.045 -2.574
H26 -1.909 -0.610 -1.590
H27 1.035 -1.173 -1.084
H28 -1.900 0.737 0.338
H29 -1.634 2.910 1.458
H30 2.599 2.704 0.864
H31 2.331 0.517 -0.252

# C=CC/C(=N\O)c1ccncc1

Relaxed:
atom x y z
C1 1.994 2.314 -0.973
C2 0.676 2.128 -0.980
C3 0.008 0.880 -1.488
C4 -0.884 0.265 -0.442
N5 -2.086 0.655 -0.219
O6 -2.453 1.703 -1.070
C7 -0.395 -0.828 0.423
C8 0.969 -1.033 0.622
C9 1.382 -2.067 1.455
N10 0.548 -2.897 2.083
C11 -0.759 -2.694 1.883
C12 -1.276 -1.691 1.079
H13 2.429 3.231 -0.603
H14 2.671 1.557 -1.347
H15 0.014 2.899 -0.605
H16 0.757 0.157 -1.804
H17 -0.614 1.128 -2.348
H18 -3.359 1.871 -0.800
H19 1.705 -0.392 0.161
H20 2.438 -2.234 1.626
H21 -1.428 -3.374 2.395
H22 -2.342 -1.578 0.951

1.086 eV higher:
atom x y z
C1 2.014 2.291 -0.923
C2 0.647 2.148 -1.004
C3 0.006 0.921 -1.474
C4 -0.866 0.255 -0.433
N5 -2.077 0.556 -0.157
O6 -2.438 1.735 -1.150
C7 -0.334 -0.891 0.409
C8 1.049 -1.003 0.590
C9 1.344 -2.065 1.405
N10 0.576 -2.916 2.042
C11 -0.771 -2.726 1.860
C12 -1.270 -1.697 1.028
H13 2.379 3.213 -0.587
H14 2.667 1.538 -1.335
H15 0.010 2.938 -0.595
H16 0.829 0.133 -1.799
H17 -0.604 1.076 -2.324
H18 -3.336 1.899 -0.817
H19 1.728 -0.341 0.198
H20 2.407 -2.238 1.671
H21 -1.493 -3.351 2.278
H22 -2.338 -1.535 0.960

# CC(=O)c1cncs1

6.222 eV higher:
atom x y z
C1 1.160 0.763 1.621
C2 0.559 1.086 0.312
O3 1.184 2.078 -0.559
C4 -0.190 0.023 -0.548
C5 -0.470 -0.958 0.020
N6 -1.500 -1.777 -0.724
C7 -1.566 -0.994 -1.899
S8 -0.873 0.329 -1.949
H9 1.766 -0.325 1.658
H10 1.816 1.556 1.917
H11 0.362 0.610 2.215
H12 -0.466 -1.431 0.905
H13 -2.179 -1.508 -2.753

Relaxed:
atom x y z
C1 1.251 0.795 1.559
C2 0.761 1.116 0.172
O3 1.087 2.129 -0.414
C4 -0.143 0.143 -0.464
C5 -0.623 -1.049 0.013
N6 -1.455 -1.741 -0.821
C7 -1.606 -1.070 -1.933
S8 -0.764 0.417 -2.042
H9 1.792 -0.151 1.559
H10 1.904 1.593 1.895
H11 0.407 0.695 2.243
H12 -0.387 -1.462 0.983
H13 -2.221 -1.417 -2.749